# Interaction energies of COC[P@@H]CCl and C1CO1, O···C, computed (gas phase, molecules kept rigid in the shapes that they have in contact, zero with the same shapes far apart, machine-learned potential, ±0.1 kcal/mol)

| distance (Å) | interaction energy (kcal/mol) |
| --- | --- |
| 2.85 | -2.6 |
| 3.05 | -4.6 |
| 3.25 | -5.1 |
| 3.45 | -4.8 |
| 3.65 | -4.2 |
| 3.95 | -3.3 |
| 4.25 | -2.4 |
| 4.75 | -1.4 |
| 5.25 | -0.9 |
| 6.25 | -0.3 |
| 7.25 | -0.2 |
| 9.25 | 0.0 |